Geometry (computed, gas phase, Å, at the energy minimum)

O=C(O)[C@@H]1CCC[C@H]2CCCC[C@]21NO, C11H19NO3

34
O=C(O)[C@@H]1CCC[C@H]2CCCC[C@]21NO C11H19NO3
H -1.5022 -2.2622 1.0718
H 2.5431 -0.8837 -1.5144
H 2.1989 2.0459 -0.7544
H 2.7438 -1.2879 0.9227
C 0.4428 0.9495 -1.3257
C 0.7214 -0.6176 0.6512
C 2.2355 -0.3882 0.5681
H -0.0478 1.4349 1.9003
H -3.9730 0.5578 2.0850
H -0.0572 3.5304 0.5092
C -1.1775 -2.1810 0.0307
C -2.2761 0.3666 1.3385
N 0.2491 1.7144 0.9700
H 0.1806 0.1514 -2.0227
H -0.0905 1.8431 -1.6544
C -1.5837 0.3138 -0.0012
C -0.0600 0.5856 0.0772
O -3.6034 0.5544 1.1929
H -2.9925 -1.1919 -0.6350
H 0.8585 -2.7453 0.4830
H -2.0382 1.1051 -0.5977
H 3.7763 0.1564 -0.8355
H -1.6202 -0.9995 -1.7056
H 2.5129 0.4249 1.2403
C -1.9135 -1.0398 -0.6554
H 0.4439 -0.7026 1.7062
C 2.7026 -0.0372 -0.8412
H 2.2555 1.4040 -2.3905
H 0.6504 -1.9460 -1.0610
O -1.7740 0.2320 2.4284
H -1.4239 -3.1261 -0.4548
C 0.3238 -1.9356 -0.0178
O -0.6551 2.7961 0.6596
C 1.9496 1.1784 -1.3677

Rotational constants (GHz): 0.932, 0.550, 0.444

N#Cc1nnc(Cl)nc1Cl, C4Cl2N4

10
N#Cc1nnc(Cl)nc1Cl C4Cl2N4
Cl 3.1340 1.5154 -0.2717
C 1.5661 0.8554 -0.1842
N 0.5963 1.5966 -0.7146
N -3.2698 -0.9754 -0.0281
Cl -0.0363 -2.3244 1.1747
C -0.8424 -0.0749 -0.0958
N 1.4493 -0.3353 0.4026
C -2.1908 -0.5598 -0.0660
C 0.2278 -0.8079 0.4471
N -0.6343 1.1103 -0.6640

Rotational constants (GHz): 1.962, 0.657, 0.492